Geometry (calculated, isolated molecules, Å, at the energy minimum)

c1snc2c1[C@H](NC[C@]13CCCC[C@H]1SCC3)CC2, C15H22N2S2

Rotational constants (GHz): 0.631, 0.183, 0.160

41
c1snc2c1[C@H](NC[C@]13CCCC[C@H]1SCC3)CC2
H -2.546 1.379 2.818
H -0.605 -0.909 -1.438
S 2.047 -2.143 3.421
C 1.600 -2.824 -1.081
C -0.081 -0.296 -0.691
H 3.125 -1.296 -0.825
N 2.000 -3.502 2.479
H -2.552 0.176 -1.280
H 0.592 2.068 -2.194
C -0.653 1.596 1.793
S -2.907 2.537 -1.315
C 2.017 -3.113 1.224
C 2.010 -3.901 -0.053
N 1.360 -0.258 -0.902
H 1.333 -4.753 -0.026
H 2.130 0.046 2.295
H 0.953 1.921 0.370
H -0.322 0.587 2.056
H -0.936 3.863 -1.719
H -0.699 1.058 -2.867
C -0.453 1.771 -2.075
C -2.228 0.985 -0.621
H -3.852 0.782 0.774
H 0.512 -2.799 -1.146
H -0.412 3.022 0.226
C -0.697 1.107 -0.717
H -0.260 -0.761 0.281
H -0.227 2.268 2.540
C 2.095 -1.019 2.132
H -1.603 3.223 -3.223
C 2.089 -1.456 -0.514
H -2.516 -0.316 1.047
C -2.174 1.654 1.831
C -2.763 0.718 0.784
H -2.502 2.676 1.631
H 3.013 -4.280 -0.257
C -0.135 1.982 0.411
C -1.373 2.984 -2.188
H 1.991 -3.014 -2.079
C 2.067 -1.724 0.964
H 1.565 -0.038 -1.867

c1snc2c1[C@H](NC[C@]13CCCC[C@@H]1SCC3)CC2, C15H22N2S2

Rotational constants (GHz): 0.641, 0.149, 0.143

41
c1snc2c1[C@H](NC[C@]13CCCC[C@@H]1SCC3)CC2
H 0.249 -1.177 -0.237
H -2.343 -0.641 -2.866
H 0.869 2.507 -0.496
C 2.779 1.648 -1.088
H -1.281 2.938 2.885
H -1.500 1.194 -1.394
C -1.365 -0.731 -2.393
H -1.334 -1.653 1.751
H 1.160 2.498 -2.243
H 1.364 0.416 -3.436
C -0.510 -1.428 2.434
H -1.226 0.523 0.595
H 0.937 0.202 2.496
C -0.110 0.062 2.206
C -1.526 -0.146 4.136
H 1.588 -0.183 0.280
C 1.288 1.930 -1.319
H -0.415 -1.037 -4.293
C -0.822 0.663 -2.065
S 3.174 0.069 -1.935
H -0.773 1.256 -2.983
C 1.460 -0.145 -2.500
H 1.667 -2.025 -3.532
H 1.085 -2.181 -1.886
C -1.470 2.022 3.420
N -0.248 0.580 0.857
H 0.302 -2.119 2.216
N -2.334 0.328 5.056
C -1.018 -1.536 3.889
C -0.424 -1.516 -3.310
H -0.200 -1.759 4.576
S -2.497 1.952 4.786
H 3.004 1.534 -0.029
H -1.523 -1.293 -1.468
C -1.004 0.761 3.185
C 0.571 -0.139 -0.114
C 0.586 0.582 -1.470
H -0.805 -2.527 -3.458
C 1.016 -1.567 -2.786
H -1.780 -2.300 4.023
H 3.408 2.439 -1.488